# Geometry and vibrations, computed (isolated molecules, Å, at the energy minimum)

## CO[C@@H]1C[C@@H](C(F)F)C[C@H]2CSC[C@H]2[C@@]1(Br)C(F)(F)F, C12H16BrF5OS

Harmonic vibrations (cm^-1): 38, 61, 76, 87, 89, 107, 114, 123, 135, 155, 174, 198, 214, 232, 252, 272, 277, 288, 317, 324, 334, 364, 376, 422, 475, 502, 534, 542, 556, 567, 629, 642, 680, 704, 726, 734, 800, 851, 859, 887, 906, 926, 947, 961, 995, 1009, 1020, 1040, 1066, 1087, 1095, 1112, 1134, 1154, 1158, 1164, 1181, 1188, 1191, 1198, 1225, 1233, 1242, 1249, 1255, 1266, 1298, 1301, 1321, 1334, 1349, 1364, 1376, 1393, 1396, 1409, 1413, 1426, 1438, 1484, 1492, 1494, 1500, 1510, 1514, 1519, 3010, 3013, 3040, 3045, 3049, 3064, 3069, 3073, 3080, 3082, 3090, 3097, 3124, 3126, 3153, 3157
Zero-point energy: 174.9 kcal/mol
Entropy at 298.15 K (vibrations below 60 cm^-1 counted as 60): 600.2 J/(mol K)
Rotational constants (GHz): 0.292, 0.240, 0.186

36
CO[C@@H]1C[C@@H](C(F)F)C[C@H]2CSC[C@H]2[C@@]1(Br)C(F)(F)F
C 2.975 1.576 0.818
O 1.603 1.889 0.955
C 0.763 0.914 0.379
C 0.606 1.191 -1.118
C 0.325 -0.008 -2.026
C 1.607 -0.642 -2.514
F 2.391 -1.013 -1.459
F 2.336 0.246 -3.240
C -0.555 -1.094 -1.411
C -1.767 -0.579 -0.629
C -2.827 -1.673 -0.535
S -2.207 -2.842 0.722
C -1.090 -1.620 1.484
C -1.487 -0.275 0.857
C -0.556 0.915 1.173
Br -1.586 2.550 0.819
C -0.269 0.955 2.692
F -1.373 0.648 3.390
F 0.158 2.117 3.152
F 0.658 0.033 2.999
H 3.526 2.393 1.272
H 3.212 0.643 1.335
H 3.270 1.481 -0.230
H 1.205 -0.078 0.535
H -0.175 1.936 -1.252
H 1.528 1.669 -1.447
H -0.167 0.368 -2.927
H 1.446 -1.526 -3.130
H 0.050 -1.737 -0.771
H -0.914 -1.738 -2.217
H -2.189 0.300 -1.122
H -3.785 -1.266 -0.218
H -2.960 -2.205 -1.474
H -0.054 -1.890 1.284
H -1.246 -1.626 2.557
H -2.450 -0.010 1.295

## CO[C@@H]1C[C@@H](C(F)F)S[C@@H]1C, C7H12F2OS

Harmonic vibrations (cm^-1): 51, 61, 85, 118, 137, 198, 229, 238, 274, 288, 338, 366, 411, 440, 489, 577, 596, 656, 706, 780, 889, 905, 983, 990, 1039, 1076, 1081, 1106, 1117, 1127, 1150, 1171, 1186, 1196, 1229, 1260, 1267, 1295, 1322, 1358, 1374, 1380, 1388, 1416, 1435, 1478, 1488, 1498, 1502, 1508, 1516, 2991, 3003, 3042, 3044, 3059, 3063, 3086, 3101, 3114, 3118, 3144, 3153
Zero-point energy: 118.2 kcal/mol
Entropy at 298.15 K (vibrations below 60 cm^-1 counted as 60): 451.6 J/(mol K)
Rotational constants (GHz): 1.445, 0.659, 0.507

23
CO[C@@H]1C[C@@H](C(F)F)S[C@@H]1C
C -2.278 0.369 -1.384
O -1.102 -0.354 -1.094
C -0.769 -0.342 0.278
C -0.111 0.970 0.683
C 1.240 1.006 -0.025
C 2.207 1.934 0.658
F 3.383 1.975 -0.016
F 1.704 3.202 0.649
S 1.873 -0.702 0.012
C 0.274 -1.425 0.536
C 0.008 -2.742 -0.168
H -2.467 0.250 -2.447
H -3.128 -0.027 -0.820
H -2.174 1.433 -1.162
H -1.668 -0.542 0.875
H 0.037 0.970 1.766
H -0.712 1.841 0.428
H 1.133 1.329 -1.059
H 2.413 1.654 1.691
H 0.319 -1.585 1.614
H -0.938 -3.163 0.174
H 0.797 -3.459 0.052
H -0.043 -2.593 -1.242

## CO[C@@H]1C[C@H](C(F)F)S[C@@H]1C, C7H12F2OS

Harmonic vibrations (cm^-1): 50, 66, 83, 123, 172, 207, 228, 237, 279, 292, 350, 386, 425, 429, 477, 570, 613, 654, 711, 807, 872, 917, 957, 996, 1023, 1048, 1068, 1093, 1116, 1124, 1142, 1172, 1188, 1204, 1216, 1263, 1268, 1290, 1330, 1351, 1374, 1386, 1392, 1416, 1431, 1478, 1488, 1498, 1502, 1509, 1518, 2992, 3006, 3042, 3057, 3066, 3071, 3093, 3114, 3120, 3142, 3152, 3153
Zero-point energy: 118.4 kcal/mol
Entropy at 298.15 K (vibrations below 60 cm^-1 counted as 60): 446.7 J/(mol K)
Rotational constants (GHz): 1.243, 0.841, 0.611

23
CO[C@@H]1C[C@H](C(F)F)S[C@@H]1C
C -0.471 0.469 -2.294
O 0.346 0.346 -1.149
C 0.089 -0.827 -0.403
C -1.204 -0.728 0.396
C -0.974 0.292 1.510
C -1.195 1.726 1.077
F -2.448 1.857 0.547
F -1.152 2.533 2.168
S 0.754 0.073 2.039
C 1.201 -1.005 0.624
C 2.596 -0.699 0.113
H -0.111 1.331 -2.847
H -0.393 -0.421 -2.925
H -1.520 0.629 -2.035
H 0.071 -1.689 -1.082
H -1.410 -1.700 0.845
H -2.061 -0.457 -0.218
H -1.636 0.111 2.355
H -0.472 2.080 0.349
H 1.156 -2.036 0.977
H 2.656 0.327 -0.239
H 3.331 -0.844 0.903
H 2.846 -1.369 -0.710

## CO[C@@H]1C[C@H](C(F)F)S[C@H]1C, C7H12F2OS

Harmonic vibrations (cm^-1): 51, 82, 88, 111, 157, 186, 235, 237, 268, 299, 364, 378, 419, 440, 495, 542, 588, 667, 725, 804, 871, 920, 967, 993, 1018, 1051, 1079, 1094, 1115, 1128, 1140, 1159, 1186, 1202, 1218, 1228, 1276, 1303, 1326, 1342, 1355, 1386, 1399, 1415, 1435, 1482, 1483, 1496, 1503, 1504, 1516, 2996, 3005, 3033, 3065, 3074, 3085, 3093, 3111, 3128, 3131, 3146, 3155
Zero-point energy: 118.3 kcal/mol
Entropy at 298.15 K (vibrations below 60 cm^-1 counted as 60): 447.3 J/(mol K)
Rotational constants (GHz): 1.290, 0.747, 0.589

23
CO[C@@H]1C[C@H](C(F)F)S[C@H]1C
C 1.849 -0.927 -1.680
O 0.636 -0.286 -1.352
C 0.069 -0.745 -0.140
C -1.375 -0.279 -0.110
C -1.377 1.221 0.175
C -1.239 2.071 -1.069
F -2.298 1.826 -1.896
F -1.312 3.384 -0.728
S 0.021 1.520 1.301
C 0.756 -0.142 1.090
C 0.585 -1.003 2.333
H 2.629 -0.738 -0.939
H 2.171 -0.526 -2.637
H 1.703 -2.007 -1.772
H 0.134 -1.840 -0.100
H -1.897 -0.791 0.697
H -1.879 -0.510 -1.047
H -2.298 1.531 0.666
H -0.320 1.898 -1.621
H 1.816 0.002 0.885
H 0.997 -0.503 3.207
H 1.099 -1.957 2.207
H -0.469 -1.198 2.530

## CO[C@@H]1C[C@H](C(N)=O)[C@H](C(N)=O)CN1, C8H15N3O3

Harmonic vibrations (cm^-1): 48, 68, 74, 90, 142, 177, 200, 220, 244, 298, 309, 333, 346, 395, 446, 454, 484, 514, 536, 544, 573, 602, 668, 692, 734, 761, 819, 839, 845, 883, 937, 966, 989, 1011, 1070, 1080, 1106, 1152, 1155, 1166, 1167, 1182, 1193, 1201, 1241, 1275, 1285, 1290, 1330, 1349, 1367, 1372, 1390, 1400, 1417, 1440, 1473, 1488, 1500, 1506, 1511, 1521, 1617, 1666, 1726, 1748, 2886, 2971, 3002, 3010, 3059, 3078, 3079, 3092, 3129, 3148, 3444, 3457, 3532, 3663, 3687
Zero-point energy: 155.6 kcal/mol
Entropy at 298.15 K (vibrations below 60 cm^-1 counted as 60): 482.3 J/(mol K)
Rotational constants (GHz): 0.927, 0.556, 0.406

29
CO[C@@H]1C[C@H](C(N)=O)[C@H](C(N)=O)CN1
C -1.215 -3.366 -0.901
O -0.037 -2.591 -1.002
C 0.058 -1.598 -0.014
C -0.883 -0.427 -0.240
C -0.597 0.677 0.776
C -1.710 1.726 0.745
N -1.352 3.029 0.762
O -2.871 1.353 0.785
C 0.875 1.128 0.711
C 1.246 1.913 -0.546
N 1.700 1.207 -1.595
O 1.137 3.136 -0.569
C 1.735 -0.120 0.930
N 1.432 -1.136 -0.077
H -2.109 -2.778 -1.116
H -1.130 -4.161 -1.634
H -1.312 -3.804 0.097
H -0.168 -2.052 0.970
H -1.919 -0.738 -0.123
H -0.745 -0.064 -1.260
H -0.715 0.232 1.772
H -2.112 3.682 0.689
H -0.436 3.318 0.440
H 1.064 1.819 1.533
H 1.940 1.708 -2.431
H 1.742 0.197 -1.534
H 2.793 0.127 0.854
H 1.545 -0.480 1.950
H 2.045 -1.935 0.025

## CO[C@@H]1C[C@@H](C(N)=O)O[C@@H]1S(=O)(=O)c1ccc(S(N)(=O)=O)cc1F, C12H15FN2O7S2

Harmonic vibrations (cm^-1): 15, 20, 24, 31, 40, 56, 81, 103, 125, 126, 148, 157, 177, 185, 198, 208, 213, 227, 251, 265, 301, 311, 320, 334, 356, 372, 399, 428, 438, 448, 469, 496, 503, 517, 537, 541, 552, 557, 596, 619, 631, 639, 675, 686, 724, 736, 759, 779, 850, 857, 883, 905, 917, 945, 960, 997, 1020, 1048, 1056, 1080, 1085, 1099, 1109, 1119, 1132, 1159, 1169, 1188, 1188, 1193, 1196, 1245, 1256, 1270, 1281, 1291, 1311, 1324, 1328, 1344, 1360, 1385, 1406, 1413, 1422, 1442, 1485, 1502, 1506, 1507, 1516, 1589, 1606, 1623, 1646, 1772, 2987, 3013, 3089, 3090, 3107, 3108, 3158, 3167, 3209, 3222, 3223, 3546, 3606, 3664, 3747
Zero-point energy: 180.5 kcal/mol
Entropy at 298.15 K (vibrations below 60 cm^-1 counted as 60): 679.4 J/(mol K)
Rotational constants (GHz): 0.366, 0.114, 0.099

39
CO[C@@H]1C[C@@H](C(N)=O)O[C@@H]1S(=O)(=O)c1ccc(S(N)(=O)=O)cc1F
C 0.735 4.115 1.925
O 0.023 3.059 2.549
C -0.933 2.474 1.721
C -1.854 1.570 2.528
C -2.325 0.531 1.515
C -3.768 0.748 1.077
N -3.962 0.900 -0.250
O -4.655 0.773 1.907
O -1.439 0.621 0.372
C -0.396 1.514 0.641
S 1.051 0.571 1.205
O 0.696 -0.149 2.393
O 2.207 1.412 1.161
C 1.193 -0.643 -0.085
C 1.022 -1.987 0.232
C 1.170 -2.959 -0.748
C 1.486 -2.568 -2.043
S 1.672 -3.797 -3.302
N 3.257 -4.194 -3.209
O 1.468 -3.147 -4.555
O 0.915 -4.933 -2.891
C 1.644 -1.232 -2.389
C 1.496 -0.287 -1.393
F 1.622 1.004 -1.715
H 1.392 4.534 2.680
H 0.045 4.887 1.574
H 1.340 3.750 1.094
H -1.508 3.245 1.191
H -2.691 2.104 2.966
H -1.266 1.106 3.315
H -2.262 -0.479 1.917
H -4.905 0.960 -0.589
H -3.194 0.798 -0.885
H -0.083 1.996 -0.285
H 0.772 -2.247 1.250
H 1.024 -4.005 -0.521
H 3.397 -5.142 -2.894
H 3.757 -3.964 -4.055
H 1.857 -0.933 -3.405